Distorted molecules, computed positions (nm), relaxed positions (nm), forces (kJ/mol/nm, ±9) and work on the way back, half of force times distance (kJ/mol). Atoms in the order of the SMILES, hydrogens last

## C[Si](C)(C)C/C(=N/O)c1ccncc1

atom x y z x0 y0 z0 Fx Fy Fz work
C1 0.1333 -0.1150 -0.1279 0.1333 -0.1150 -0.1279 -13 16 -4 0.0
Si2 -0.0257 -0.1704 -0.0473 -0.0257 -0.1704 -0.0473 -20 -4 53 0.0
C3 -0.0244 -0.3560 -0.0267 -0.0244 -0.3560 -0.0267 -448 1540 3029 0.0
C4 -0.1724 -0.1169 -0.1494 -0.1724 -0.1169 -0.1494 17 -12 8 0.0
C5 -0.0431 -0.0952 0.1258 -0.0431 -0.0952 0.1258 6 30 16 0.0
C6 -0.0799 0.0496 0.1251 -0.0799 0.0496 0.1251 11 2 -2 0.0
N7 -0.1989 0.0790 0.1628 -0.1989 0.0790 0.1628 3 -22 4 0.0
O8 -0.2252 0.2170 0.1550 -0.2252 0.2170 0.1550 8 22 -11 0.0
C9 0.0203 0.1477 0.0760 0.0203 0.1477 0.0760 -13 -17 20 0.0
C10 -0.0083 0.2366 -0.0273 -0.0083 0.2366 -0.0273 9 -1 -9 0.0
C11 0.0927 0.3195 -0.0742 0.0927 0.3195 -0.0742 -21 21 -28 0.0
N12 0.2169 0.3211 -0.0253 0.2169 0.3211 -0.0253 28 -15 27 0.0
C13 0.2430 0.2366 0.0747 0.2430 0.2366 0.0747 -40 -7 -7 0.0
C14 0.1496 0.1483 0.1276 0.1496 0.1483 0.1276 22 31 -32 0.0
H15 0.2197 -0.1401 -0.0662 0.2197 -0.1401 -0.0662 7 -6 3 0.0
H16 0.1349 -0.0073 -0.1451 0.1349 -0.0073 -0.1451 -1 -5 1 0.0
H17 0.1459 -0.1645 -0.2244 0.1459 -0.1645 -0.2244 6 -1 -5 0.0
H18 -0.1184 -0.3914 0.0159 -0.1184 -0.3914 0.0159 8 41 58 0.0
H19 0.0563 -0.3878 0.0395 0.0563 -0.3878 0.0395 -18 40 50 0.0
H20 -0.0114 -0.4018 -0.1149 -0.0102 -0.4058 -0.1226 468 -1639 -3181 15.8
H21 -0.1713 -0.1648 -0.2474 -0.1713 -0.1648 -0.2474 -1 5 -8 0.0
H22 -0.1724 -0.0090 -0.1649 -0.1724 -0.0090 -0.1649 1 5 -6 0.0
H23 -0.2661 -0.1432 -0.1001 -0.2661 -0.1432 -0.1001 -8 0 5 0.0
H24 -0.1206 -0.1502 0.1795 -0.1206 -0.1502 0.1795 -2 -5 -4 0.0
H25 0.0512 -0.1099 0.1794 0.0512 -0.1099 0.1794 -13 -2 -10 0.0
H26 -0.3139 0.2220 0.1913 -0.3139 0.2220 0.1913 -9 -5 6 0.0
H27 -0.1071 0.2409 -0.0706 -0.1071 0.2409 -0.0706 -9 3 0 0.0
H28 0.0727 0.3885 -0.1552 0.0727 0.3885 -0.1552 4 -7 9 0.0
H29 0.3437 0.2390 0.1141 0.3437 0.2390 0.1141 19 3 6 0.0
H30 0.1779 0.0818 0.2079 0.1779 0.0818 0.2079 0 -14 14 0.0

Sum of the work: 15.8 kJ/mol. Energy above the relaxed shape: 14.6 kJ/mol

## C=CCOC/C=C/OC

atom x y z x0 y0 z0 Fx Fy Fz work
C1 -0.0714 -0.2927 -0.0367 -0.0652 -0.2877 -0.0368 2747 -257 4154 7.7
C2 -0.1392 -0.2047 -0.0973 -0.1425 -0.2018 -0.1031 -3544 3810 -3149 20.5
C3 -0.1878 -0.0638 -0.0475 -0.1859 -0.0694 -0.0481 2090 -2745 -807 9.9
O4 -0.1434 0.0347 -0.1324 -0.1555 0.0380 -0.1356 -2617 1442 -1822 21.1
C5 -0.0081 0.0656 -0.1524 -0.0157 0.0625 -0.1481 -699 -221 3063 9.6
C6 0.0446 0.1178 -0.0153 0.0451 0.1176 -0.0232 848 -5283 -4870 20.0
C7 0.1352 0.0471 0.0441 0.1380 0.0484 0.0435 2527 -679 2093 2.5
O8 0.2019 0.0900 0.1609 0.2033 0.0836 0.1565 1023 -6178 -3481 28.1
C9 0.1693 0.2023 0.2115 0.1680 0.2094 0.2109 -1102 6684 616 24.3
H10 -0.0357 -0.3801 -0.0811 -0.0378 -0.3834 -0.0786 278 -1273 -379 1.3
H11 -0.0325 -0.2606 0.0659 -0.0282 -0.2641 0.0623 -453 -966 -1255 3.0
H12 -0.1771 -0.2202 -0.2009 -0.1779 -0.2260 -0.2027 398 -115 636 -0.4
H13 -0.2937 -0.0715 -0.0380 -0.2943 -0.0670 -0.0373 -769 676 -399 1.6
H14 -0.1460 -0.0464 0.0459 -0.1411 -0.0536 0.0504 584 106 2122 5.8
H15 0.0366 -0.0270 -0.1788 0.0367 -0.0288 -0.1779 1175 -506 -522 0.3
H16 -0.0085 0.1402 -0.2297 -0.0081 0.1343 -0.2297 281 164 -244 -0.4
H17 0.0186 0.2062 0.0063 0.0101 0.2139 0.0111 -1976 6117 1952 36.6
H18 0.1745 -0.0488 0.0044 0.1712 -0.0487 0.0090 -304 784 641 2.0
H19 0.2283 0.2148 0.3041 0.2292 0.2224 0.2995 -337 388 -510 2.5
H20 0.0624 0.2116 0.2332 0.0623 0.2116 0.2381 -148 -52 303 0.7
H21 0.1860 0.2970 0.1326 0.1884 0.2894 0.1397 -1 -1895 1860 13.8

Sum of the work: 210.5 kJ/mol. Energy above the relaxed shape: 206.9 kJ/mol

## O=P(O)(O)OC[C@@H](O)Oc1ccccc1

atom x y z x0 y0 z0 Fx Fy Fz work
O1 -0.2562 0.2262 0.0380 -0.2563 0.2279 0.0384 252 1550 -391 1.2
P2 -0.2969 0.0912 0.0683 -0.2939 0.0898 0.0702 1472 -1872 2049 5.5
O3 -0.2141 0.0159 0.1840 -0.2138 0.0175 0.1834 101 376 -1086 0.6
O4 -0.4393 0.0738 0.1275 -0.4405 0.0716 0.1226 -1205 822 -434 0.9
O5 -0.2829 -0.0052 -0.0525 -0.2832 -0.0064 -0.0544 95 -272 -1036 1.1
C6 -0.1928 0.0239 -0.1639 -0.1955 0.0207 -0.1643 -759 -2433 230 4.9
C7 -0.0503 0.0498 -0.1241 -0.0508 0.0528 -0.1263 693 801 -1559 2.7
O8 -0.0262 0.1848 -0.1046 -0.0260 0.1859 -0.1005 -1079 707 1546 3.5
O9 -0.0210 -0.0336 -0.0167 -0.0195 -0.0320 -0.0158 1375 -126 390 1.1
C10 0.1170 -0.0574 0.0073 0.1140 -0.0568 0.0091 -1390 29 436 2.5
C11 0.1388 -0.1642 0.0915 0.1401 -0.1665 0.0908 788 -1366 610 1.9
C12 0.2708 -0.2027 0.1241 0.2713 -0.1990 0.1221 -449 2032 -1214 4.9
C13 0.3732 -0.1225 0.0714 0.3764 -0.1229 0.0717 1873 -1491 735 3.4
C14 0.3479 -0.0151 -0.0118 0.3488 -0.0136 -0.0094 1999 289 532 1.8
C15 0.2214 0.0212 -0.0393 0.2176 0.0211 -0.0409 -2150 1154 -1378 5.1
H16 -0.1290 -0.0160 0.1446 -0.1299 -0.0146 0.1467 -819 324 307 0.9
H17 -0.4960 0.1483 0.0976 -0.4950 0.1476 0.1003 413 -754 379 1.0
H18 -0.2334 0.1043 -0.2194 -0.2347 0.1035 -0.2231 -210 807 -565 0.9
H19 -0.1971 -0.0711 -0.2227 -0.1973 -0.0704 -0.2234 3 873 377 0.2
H20 0.0160 0.0264 -0.2115 0.0134 0.0245 -0.2099 -520 -237 616 1.4
H21 -0.1009 0.2206 -0.0451 -0.0993 0.2222 -0.0473 1225 -440 -961 1.7
H22 0.0573 -0.2255 0.1298 0.0574 -0.2257 0.1275 -5 367 -231 0.2
H23 0.2925 -0.2852 0.1869 0.2913 -0.2844 0.1852 44 -570 420 -0.6
H24 0.4811 -0.1491 0.0939 0.4785 -0.1483 0.0959 -1433 348 -240 1.8
H25 0.4306 0.0486 -0.0463 0.4296 0.0469 -0.0479 -400 -475 110 0.5
H26 0.2000 0.1099 -0.1004 0.1971 0.1088 -0.1002 83 -449 359 0.2

Sum of the work: 49.1 kJ/mol. Energy above the relaxed shape: 49.5 kJ/mol

## C=C[C@@H](CC#N)N/C=C/N(C)C

atom x y z x0 y0 z0 Fx Fy Fz work
C1 0.0646 -0.2770 -0.0348 0.0646 -0.2770 -0.0348 20 -7 -8 0.0
C2 0.0688 -0.2002 0.0738 0.0688 -0.2002 0.0738 -26 -5 6 0.0
C3 -0.0531 -0.1419 0.1395 -0.0531 -0.1419 0.1395 12 -4 20 0.0
C4 -0.0654 -0.1868 0.2857 -0.0654 -0.1868 0.2857 27 28 -7 0.0
C5 0.0475 -0.1381 0.3652 0.0475 -0.1381 0.3652 -68 -30 -45 0.0
N6 0.1385 -0.0966 0.4231 0.1385 -0.0966 0.4231 53 27 38 0.0
N7 -0.0573 0.0042 0.1359 -0.0573 0.0042 0.1359 4 3 17 0.0
C8 -0.0694 0.0600 0.0064 -0.0694 0.0600 0.0064 3 -7 -8 0.0
C9 0.0130 0.1544 -0.0410 0.0130 0.1544 -0.0410 -16 9 -10 0.0
N10 -0.0046 0.2301 -0.1571 -0.0046 0.2301 -0.1571 -1 -52 106 0.0
C11 -0.1139 0.1888 -0.2420 -0.1139 0.1888 -0.2420 9 -3 -22 0.0
C12 0.1187 0.2517 -0.2306 0.1187 0.2517 -0.2306 536 -2384 2344 0.0
H13 -0.0296 -0.3035 -0.0810 -0.0296 -0.3035 -0.0810 -11 6 -7 0.0
H14 0.1548 -0.3153 -0.0804 0.1548 -0.3153 -0.0804 -5 2 6 0.0
H15 0.1642 -0.1738 0.1185 0.1642 -0.1738 0.1185 17 3 2 0.0
H16 -0.1418 -0.1779 0.0872 -0.1418 -0.1779 0.0872 -10 -3 -7 0.0
H17 -0.1572 -0.1465 0.3282 -0.1572 -0.1465 0.3282 -7 2 0 0.0
H18 -0.0680 -0.2954 0.2918 -0.0680 -0.2954 0.2918 -2 -21 2 0.0
H19 0.0221 0.0436 0.1851 0.0221 0.0436 0.1851 -11 -7 -8 0.0
H20 -0.1559 0.0259 -0.0488 -0.1559 0.0259 -0.0488 4 7 7 0.0
H21 0.1003 0.1828 0.0169 0.1003 0.1828 0.0169 -10 -1 -8 0.0
H22 -0.1013 0.0862 -0.2796 -0.1013 0.0862 -0.2796 3 6 3 0.0
H23 -0.1201 0.2563 -0.3271 -0.1201 0.2563 -0.3271 -4 -4 3 0.0
H24 -0.2075 0.1940 -0.1867 -0.2075 0.1940 -0.1867 -3 6 0 0.0
H25 0.1039 0.3220 -0.3004 0.1026 0.3281 -0.3065 -552 2532 -2511 15.7
H26 0.1547 0.1604 -0.2797 0.1547 0.1604 -0.2797 20 -56 52 0.0
H27 0.1958 0.2867 -0.1623 0.1958 0.2867 -0.1623 16 -45 35 0.0

Sum of the work: 15.7 kJ/mol. Energy above the relaxed shape: 14.5 kJ/mol